Electron affinities of radicals (computed, gas phase, 298.15 K, from a machine-learned potential, ±2 kJ/mol)

{"radical": "COC[C](C)C(=O)OC", "anion": "COC[C-](C)C(=O)OC", "electron_affinity_kj_per_mol": 168}
{"radical": "[O]OCC=CC(F)(F)F", "anion": "[O-]OCC=CC(F)(F)F", "electron_affinity_kj_per_mol": 175}
{"radical": "[CH2]C(=O)OC(C)C#CC", "anion": "[CH2-]C(=O)OC(C)C#CC", "electron_affinity_kj_per_mol": 178}
{"radical": "C=CC(C)[CH]C(C)=O", "anion": "C=CC(C)[CH-]C(C)=O", "electron_affinity_kj_per_mol": 180}
{"radical": "[CH2]C(=O)CC(C)C=C", "anion": "C=CC(C)CC([CH2-])=O", "electron_affinity_kj_per_mol": 190}
{"radical": "NC(=O)[N]OC(F)(F)F", "anion": "NC(=O)[N-]OC(F)(F)F", "electron_affinity_kj_per_mol": 280}
{"radical": "[O]B(O)c1ccoc1", "anion": "[O-]B(O)c1ccoc1", "electron_affinity_kj_per_mol": 326}
{"radical": "[NH]C(=O)NOC(F)(F)F", "anion": "[NH-]C(=O)NOC(F)(F)F", "electron_affinity_kj_per_mol": 329}